Bond strengths, computed (isolated molecules, 298.15 K, ±2 kJ/mol)

FCC1C=CC2=CC=CC21

bond  radicals formed              bond dissociation enthalpy (kJ/mol)
C-F   [F] + [CH2]C1C=CC2=CC=CC21   473.4
C-C   [CH2]F + [CH]1C=CC2=CC=CC12  304.2
C-H   F[CH]C1C=CC2=CC=CC21 + [H]   417.2
C-H   FC[C]1C=CC2=CC=CC12 + [H]    335.6
C-H   FCC1[C]=CC2=CC=CC21 + [H]    477.1
C-H   FCC1C=[C]C2=CC=CC21 + [H]    479.3
C-H   FCC1C=CC2=[C]C=CC21 + [H]    482.4
C-H   FCC1C=CC2=C[C]=CC21 + [H]    479.8
C-H   FCC1C=CC2=CC=[C]C21 + [H]    482.3
C-H   FCC1C=CC2=CC=C[C]21 + [H]    306.4

N#CC1C=CC2=CC=CC21

bond  radicals formed             bond dissociation enthalpy (kJ/mol)
C-C   [C]#N + [CH]1C=CC2=CC=CC12  417.8
C-H   N#C[C]1C=CC2=CC=CC12 + [H]  316.6
C-H   N#CC1[C]=CC2=CC=CC21 + [H]  484.5
C-H   N#CC1C=[C]C2=CC=CC21 + [H]  481.7
C-H   N#CC1C=CC2=[C]C=CC21 + [H]  484.7
C-H   N#CC1C=CC2=C[C]=CC21 + [H]  481.6
C-H   N#CC1C=CC2=CC=[C]C21 + [H]  486.1
C-H   N#CC1C=CC2=CC=C[C]21 + [H]  313.9

N#CCC1C=CC2=CC=CC21

bond  radicals formed                bond dissociation enthalpy (kJ/mol)
C-C   [C]#N + [CH2]C1C=CC2=CC=CC21   509.3
C-C   [CH2]C#N + [CH]1C=CC2=CC=CC12  270.3
C-H   N#C[CH]C1C=CC2=CC=CC21 + [H]   391.6
C-H   N#CC[C]1C=CC2=CC=CC12 + [H]    337.1
C-H   N#CCC1[C]=CC2=CC=CC21 + [H]    477.8
C-H   N#CCC1C=[C]C2=CC=CC21 + [H]    480.0
C-H   N#CCC1C=CC2=[C]C=CC21 + [H]    483.1
C-H   N#CCC1C=CC2=C[C]=CC21 + [H]    480.5
C-H   N#CCC1C=CC2=CC=[C]C21 + [H]    483.1
C-H   N#CCC1C=CC2=CC=C[C]21 + [H]    309.6